Vibrations (calculated, gas phase, harmonic)

**Nc1cc2cccc(Cc3ccccc3)c2[nH]1, C15H14N2**

Harmonic vibrations (cm^-1): 28, 32, 54, 138, 158, 169, 221, 242, 273, 303, 328, 352, 410, 452, 460, 495, 510, 518, 578, 591, 613, 629, 640, 659, 712, 724, 748, 754, 772, 792, 804, 830, 864, 881, 897, 918, 947, 969, 990, 1007, 1017, 1018, 1049, 1052, 1078, 1099, 1126, 1172, 1178, 1191, 1199, 1206, 1224, 1243, 1264, 1309, 1329, 1344, 1369, 1371, 1389, 1468, 1478, 1489, 1495, 1531, 1534, 1613, 1631, 1642, 1652, 1657, 1678, 3026, 3071, 3166, 3170, 3175, 3184, 3186, 3195, 3200, 3207, 3249, 3538, 3624, 3642
Zero-point energy: 671 kJ/mol
Entropy at 298.15 K (vibrations below 60 cm^-1 counted as 60): 485.7 J/(mol K)
Rotational constants (GHz): 0.726, 0.379, 0.287

**COC(CCC(=O)O)(OC)c1cccs1, C10H14O4S**

Harmonic vibrations (cm^-1): 21, 42, 45, 74, 95, 126, 142, 158, 176, 180, 203, 258, 300, 324, 343, 371, 383, 426, 482, 506, 558, 572, 621, 635, 655, 683, 710, 716, 769, 813, 846, 868, 892, 918, 933, 1003, 1040, 1044, 1072, 1086, 1101, 1114, 1155, 1182, 1187, 1193, 1202, 1225, 1229, 1257, 1274, 1307, 1333, 1374, 1389, 1431, 1471, 1473, 1475, 1479, 1488, 1497, 1509, 1515, 1530, 1572, 1811, 3033, 3052, 3059, 3076, 3102, 3120, 3128, 3133, 3148, 3155, 3207, 3223, 3251, 3766
Zero-point energy: 612 kJ/mol
Entropy at 298.15 K (vibrations below 60 cm^-1 counted as 60): 526.4 J/(mol K)
Rotational constants (GHz): 0.752, 0.468, 0.371